# Electron affinities of radicals, computed (gas phase, 298.15 K, ±0.02 eV)

radical	anion	electron affinity (eV)
COC1=CC1c1ccc([NH])cc1	COC1=CC1c1ccc([NH-])cc1	1.534
COCC1=CC1[CH]C(=O)O	COCC1=CC1[CH-]C(=O)O	1.744
COCC1=CC1CC([O])=O	COCC1=CC1CC(=O)[O-]	3.436
COCC1=CC1[NH]	COCC1=CC1[NH-]	1.108